Bond lengths and angles (computed, isolated molecules, atoms numbered as in the SMILES, hydrogens last)

O/N=C\OB(OB(O)O)c1cncnn1:

bond: length (Å)
- O1-N2: 1.405
- N2=C3: 1.270
- C3-O4: 1.358
- O4-B5: 1.380
- B5-O6: 1.348
- O6-B7: 1.400
- B7-O8: 1.355
- B7-O9: 1.350
- B5-C10: 1.569
- C10:C11: 1.400
- C11:N12: 1.323
- N12:C13: 1.338
- C13:N14: 1.330
- N14:N15: 1.330
- N15:C10: 1.338

angle: value (degrees)
- O1-N2-C3: 110.4
- N2-C3-O4: 124.4
- C3-O4-B5: 122.5
- O4-B5-O6: 119.9
- O4-B5-C10: 121.2
- O6-B5-C10: 118.7
- B5-O6-B7: 129.8
- O6-B7-O8: 117.9
- O6-B7-O9: 123.7
- O8-B7-O9: 118.4
- B5-C10-C11: 122.9
- B5-C10-N15: 117.0
- C11-C10-N15: 120.1
- C10-C11-N12: 121.5

C#CCc1cccc(P(C)C)c1:

bond: length (Å)
- C1#C2: 1.205
- C2-C3: 1.461
- C3-C4: 1.515
- C4:C5: 1.395
- C5:C6: 1.388
- C6:C7: 1.392
- C7:C8: 1.395
- C8-P9: 1.833
- P9-C10: 1.838
- P9-C11: 1.840
- C8:C12: 1.398
- C12:C4: 1.391

angle: value (degrees)
- C1-C2-C3: 179.5
- C2-C3-C4: 114.0
- C3-C4-C5: 121.4
- C3-C4-C12: 119.5
- C5-C4-C12: 119.1
- C4-C5-C6: 120.2
- C5-C6-C7: 120.2
- C6-C7-C8: 120.5
- C7-C8-P9: 118.0
- C7-C8-C12: 118.5
- P9-C8-C12: 123.5
- C8-P9-C10: 101.2
- C8-P9-C11: 99.9
- C10-P9-C11: 98.8

O[C@H]1[C@H](C(F)F)C[C@H]1Cl:

bond: length (Å)
- O1-C2: 1.388
- C2-C3: 1.546
- C3-C4: 1.497
- C4-F5: 1.363
- C4-F6: 1.361
- C3-C7: 1.545
- C7-C8: 1.537
- C8-Cl9: 1.786
- C8-C2: 1.547

angle: value (degrees)
- O1-C2-C3: 120.8
- O1-C2-C8: 120.8
- C3-C2-C8: 88.3
- C2-C3-C4: 117.7
- C2-C3-C7: 87.8
- C4-C3-C7: 118.8
- C3-C4-F5: 110.3
- C3-C4-F6: 110.1
- F5-C4-F6: 106.7
- C3-C7-C8: 88.6
- C7-C8-Cl9: 111.4
- C7-C8-C2: 88.0
- Cl9-C8-C2: 110.3